Computed isomers (isolated molecules, 298.15 K)

C7H16O4SSi (±0.02 eV)

isomer: enthalpy above the lowest of these (eV)
C[Si](C)(C)C[C@@H](C(=O)O)S(C)(=O)=O: 0.000
C[Si](C)(C)CC(=O)[C@@H](O)S(C)(=O)=O: 0.594
C[Si](C)(C)[C@@H](O)C(=O)CS(C)(=O)=O: 0.765
C[S@@](=O)COC(=O)OC[Si](C)(C)C: 1.143

C8H14O2S (±0.009 eV)

CCOCC(=O)[C@@H]1CC[C@H]1S: 0.000
CCOCC(=O)[C@@H]1CC[C@@H]1S: 0.024

C9H17O6P (±0.011 eV)

COP(=O)(OC)O[C@@H]1CCC[C@@H](C(=O)O)C1: 0.000
COP(=O)(OC)O[C@@H]1CCC[C@H](C(=O)O)C1: 0.055

C10H16O4 (±0.01 eV)

COC(=O)[C@@H](O)/C=C/C(=O)C(C)(C)C: 0.000
COC(=O)[C@@H](O)/C=C\C(=O)C(C)(C)C: 0.121

C5H8N4O (±0.009 eV)

CCO/C=C\c1nnn[nH]1: 0.000
CCO/C=C/c1nnn[nH]1: 0.098

C13H19N5OS (±0.013 eV)

C(=N/c1nnon1)/[C@@]12CCN[C@H]1SC[C@@H]1CCCC[C@H]12: 0.000
C(=N/c1nnon1)/[C@@]12CCN[C@@H]1SC[C@H]1CCCC[C@H]12: 0.082
C(=N/c1nnon1)/[C@@]12CCN[C@@H]1SC[C@@H]1CCCC[C@@H]12: 0.115
C(=N/c1nnon1)/[C@@]12CCN[C@@H]1SC[C@@H]1CCCC[C@H]12: 0.125

C8H12N4O2 (±0.01 eV)

N[C@@H]1Cc2nn[nH]c2CC[C@@H]1C(=O)O: 0.000
N[C@@H]1Cc2nn[nH]c2CC[C@H]1C(=O)O: 0.035

C7H12OSi (±0.018 eV)

C#C/C=C/O[Si](C)(C)C: 0.000
[SiH3]CCCc1ccco1: 0.714
CC(=O)C/C=C/C=C/[SiH3]: 1.120
C=C(C)/C=C/[C@@H]([SiH3])C=O: 1.281
C#CCCO[SiH2]C1CC1: 1.618
C=CC[C@@H](C=O)/C=C/[SiH3]: 1.652
CC#CC[C@@H]([SiH3])CC=O: 2.014
C#CCC[C@@H]([SiH3])CC=O: 2.213